**Reaction energies, calculated (gas phase, 298.15 K, ±0.6 kcal/mol)**

reaction	type	ΔH (kcal/mol)	ΔG (kcal/mol)
O=[N+]([O-])OCC(Cl)Br + Cl = O=[N+]([O-])OCCBr + ClCl	reverse of the chlorination of a saturated carbon	25.2	24.3
O=[N+]([O-])OCCCl + Br = O=[N+]([O-])OCCBr + Cl	reverse of the exchange of bromine for chlorine	-2.4	-2.3
O=[N+]([O-])c1ccc(CC(Cl)CCl)cc1 + Cl = O=[N+]([O-])c1ccc(CCCCl)cc1 + ClCl	reverse of the chlorination of a saturated carbon	29.6	28.6
O=[N+]([O-])c1ccc(CCCCl)c(Cl)c1 + Cl = O=[N+]([O-])c1ccc(CCCCl)cc1 + ClCl	reverse of the chlorination of the aromatic ring	28.7	27.9
CCO + Cc1ccc([N+](=O)[O-])cc1 = O=[N+]([O-])c1ccc(CCO)cc1 + C	reverse of the exchange of groups with methane	-3.0	-0.2
O=[N+]([O-])c1ccc(CCO)cc1[N+](=O)[O-] + O = O=[N+]([O-])c1ccc(CCO)cc1 + O[N+](=O)[O-]	reverse of the nitration of the aromatic ring with nitric acid	19.3	17.7
CCc1ccc([N+](=O)[O-])cc1 + Cc1cccs1 = O=[N+]([O-])c1ccc(CCc2cccs2)cc1 + C	reverse of the exchange of groups with methane	-3.9	-0.4
CCc1cccs1 + Cc1ccc([N+](=O)[O-])cc1 = O=[N+]([O-])c1ccc(CCc2cccs2)cc1 + C	reverse of the exchange of groups with methane	-4.0	-0.1
OB(O)C(Cl)CBr + Cl = OB(O)CCBr + ClCl	reverse of the chlorination of a saturated carbon	28.4	27.9
OB(O)CC(Cl)Br + Cl = OB(O)CCBr + ClCl	reverse of the chlorination of a saturated carbon	26.9	26.2
OB(O)CC(F)Cl + Cl = OB(O)CCF + ClCl	reverse of the chlorination of a saturated carbon	31.1	30.4
OB(O)C(Cl)CF + Cl = OB(O)CCF + ClCl	reverse of the chlorination of a saturated carbon	27.6	27.2